**Vibrations, calculated (isolated molecules, harmonic)**

**CC(=O)CN(C(=O)O)C(F)F, C5H7F2NO3**

Vibrational wavenumbers, cm⁻¹: 28, 55, 71, 73, 99, 125, 216, 253, 307, 351, 404, 453, 517, 540, 564, 584, 664, 687, 780, 822, 851, 910, 987, 1061, 1083, 1094, 1173, 1199, 1224, 1289, 1358, 1384, 1390, 1402, 1424, 1465, 1475, 1486, 1507, 1799, 1821, 3045, 3076, 3114, 3126, 3169, 3193, 3810
Zero-point energy: 344 kJ/mol
Entropy at 298.15 K (vibrations below 60 cm^-1 counted as 60): 448.9 J/(mol K)
Rotational constants (GHz): 1.320, 0.981, 0.697

**CC(=O)CN(C(=O)O)c1ccc([N+](=O)[O-])cc1, C10H10N2O5**

Vibrational wavenumbers, cm⁻¹: 32, 38, 56, 62, 72, 92, 108, 137, 162, 200, 246, 276, 316, 354, 372, 422, 432, 458, 500, 509, 529, 542, 561, 628, 650, 697, 715, 765, 774, 794, 818, 843, 860, 869, 880, 985, 986, 995, 1002, 1035, 1095, 1125, 1136, 1154, 1198, 1208, 1232, 1275, 1326, 1344, 1384, 1386, 1389, 1405, 1434, 1455, 1474, 1484, 1489, 1542, 1586, 1648, 1657, 1784, 1796, 3043, 3064, 3113, 3117, 3168, 3214, 3221, 3236, 3238, 3806
Zero-point energy: 526 kJ/mol
Entropy at 298.15 K (vibrations below 60 cm^-1 counted as 60): 535.6 J/(mol K)
Rotational constants (GHz): 1.010, 0.243, 0.208

**CC(=O)CN(C(=O)O)c1ccco1, C8H9NO4**

Vibrational wavenumbers, cm⁻¹: 31, 37, 62, 85, 94, 173, 190, 240, 333, 343, 399, 422, 448, 456, 514, 546, 605, 652, 660, 722, 727, 774, 788, 814, 854, 880, 898, 917, 997, 1008, 1033, 1088, 1097, 1174, 1194, 1215, 1246, 1274, 1286, 1347, 1366, 1395, 1419, 1466, 1474, 1483, 1496, 1567, 1644, 1784, 1804, 3044, 3109, 3114, 3168, 3168, 3266, 3302, 3315, 3807
Zero-point energy: 441 kJ/mol
Entropy at 298.15 K (vibrations below 60 cm^-1 counted as 60): 462.4 J/(mol K)
Rotational constants (GHz): 1.005, 0.781, 0.498